Calculated positions (Å) and forces (eV/Å, ±0.009), distorted molecules. Atoms in the order of the SMILES, hydrogens last

O=N[C@H](CC(F)F)C(F)F:

Energy above the relaxed shape: 0.822 eV

atom,x (Å),y (Å),z (Å),Fx (eV/Å),Fy (eV/Å),Fz (eV/Å)
O1,0.047,-2.306,-0.150,0.025,0.030,-0.020
N2,-0.415,-1.573,-0.985,-0.014,-0.016,0.025
C3,-0.292,-0.114,-0.653,0.160,-0.070,-0.120
C4,0.221,0.207,0.734,0.279,0.296,0.740
C5,1.706,-0.006,0.882,0.955,1.487,1.798
F6,2.180,0.559,2.332,-1.397,-1.632,-4.137
F7,2.371,0.715,-0.066,-0.234,-0.284,1.037
C8,-1.665,0.467,-0.925,-0.058,0.073,0.076
F9,-1.607,1.819,-0.879,0.010,-0.037,-0.015
F10,-2.528,0.066,0.042,0.020,-0.003,-0.014
H11,0.370,0.276,-1.431,-0.011,-0.001,-0.019
H12,-0.295,-0.396,1.478,0.009,0.008,0.009
H13,0.024,1.258,0.947,-0.037,-0.019,-0.006
H14,2.028,-1.040,0.800,0.271,0.175,0.645
H15,-2.067,0.164,-1.889,0.023,-0.009,0.001

COC(=O)/C=C(\C1CC1)[N+](=O)[O-]:

Energy above the relaxed shape: 6.221 eV

atom,x (Å),y (Å),z (Å),Fx (eV/Å),Fy (eV/Å),Fz (eV/Å)
C1,-0.645,-3.750,-0.451,1.910,0.829,-2.573
O2,-0.815,-2.655,0.354,1.720,4.945,0.823
C3,0.054,-1.484,-0.002,-4.777,-0.099,7.598
O4,0.855,-1.318,-0.788,3.070,-1.091,-4.301
C5,-0.182,-0.374,1.173,-3.785,-6.578,-0.737
C6,-0.004,0.875,0.878,2.517,-0.301,1.925
C7,0.870,1.275,-0.107,1.524,6.216,-5.513
C8,0.282,1.252,-1.478,3.374,3.055,-3.179
C9,0.033,2.625,-0.795,-1.057,-0.958,-1.130
N10,-0.017,1.667,1.992,-1.541,5.940,10.886
O11,-0.811,1.365,3.118,2.152,-0.110,-5.075
O12,0.711,2.744,2.286,-1.658,-3.885,-3.247
H13,0.505,-4.029,-0.300,-2.559,-0.296,-0.946
H14,-1.387,-4.441,-0.019,0.615,-0.274,-1.044
H15,-0.862,-3.246,-1.563,0.575,-2.561,2.282
H16,-0.830,-0.756,2.031,1.316,0.835,-1.128
H17,1.855,1.849,-0.126,-1.055,-1.784,1.324
H18,-0.479,0.572,-1.590,-1.923,-1.015,-0.428
H19,0.951,1.341,-2.557,-1.540,-0.624,3.545
H20,-1.080,2.721,-0.510,2.082,0.147,-0.078
H21,0.573,3.601,-1.167,-0.961,-2.392,0.999